**Calculated isomers (gas phase, 298.15 K, ±0.03 eV)**

C6H11NO3S:

| isomer | relative enthalpy (eV) |
| --- | --- |
| CC(=O)NCS(=O)(=O)C1CC1 | 0.000 |
| C=CC/C(CS(C)(=O)=O)=N/O | 1.653 |
| COC(CC#N)(OC)[S@](C)=O | 1.283 |

C14H26N6OS:

| isomer | relative enthalpy (eV) |
| --- | --- |
| Cc1[nH]cnc1NC(=O)N[C@]1(N)CCNCS[C@@]1(C)C(C)C | 0.000 |
| CO[C@H]1NCN[C@]2(CCCc3nnc[nH]3)SCN(C(C)C)[C@H]12 | 1.798 |